# Computed enthalpies of homolysis (isolated molecules, 298.15 K, machine-learned potential, ±0.5 kcal/mol)

## O=C(O)CCCCF

bond,radicals formed,enthalpy of homolysis (kcal/mol)
C-C,[CH2]C(=O)O + [CH2]CCF,86.6
C-C,[CH2]CC(=O)O + [CH2]CF,90.7
C-C,[CH2]CCC(=O)O + [CH2]F,92.4
C-C,O=[C]O + [CH2]CCCF,93.5
C-H,O=C(O)[CH]CCCF + [H],94.3
C-H,O=C(O)CCC[CH]F + [H],99.8
C-H,O=C(O)C[CH]CCF + [H],100.2
C-H,O=C(O)CC[CH]CF + [H],100.5
C-O,O=[C]CCCCF + [OH],109.7
O-H,[O]C(=O)CCCCF + [H],109.9
C-F,[CH2]CCCC(=O)O + [F],113.5

## O=C(O)CCCCc1ccccc1

bond,radicals formed,enthalpy of homolysis (kcal/mol)
C-C,[CH2]CCC(=O)O + [CH2]c1ccccc1,77.5
C-C,[CH2]C(=O)O + [CH2]CCc1ccccc1,86.3
C-H,O=C(O)CCC[CH]c1ccccc1 + [H],88.1
C-C,[CH2]CC(=O)O + [CH2]Cc1ccccc1,90.0
C-C,O=[C]O + [CH2]CCCc1ccccc1,93.1
C-H,O=C(O)[CH]CCCc1ccccc1 + [H],94.1
C-H,O=C(O)CC[CH]Cc1ccccc1 + [H],99.0
C-H,O=C(O)C[CH]CCc1ccccc1 + [H],99.6
C-C,[CH2]CCCC(=O)O + [c]1ccccc1,102.8
C-O,O=[C]CCCCc1ccccc1 + [OH],109.4
O-H,[O]C(=O)CCCCc1ccccc1 + [H],109.7
C-H,O=C(O)CCCCc1c[c]ccc1 + [H],112.4
C-H,O=C(O)CCCCc1[c]cccc1 + [H],112.4
C-H,O=C(O)CCCCc1cc[c]cc1 + [H],112.8

## O=C(O)CCCCl

bond,radicals formed,enthalpy of homolysis (kcal/mol)
C-Cl,[CH2]CCC(=O)O + [Cl],85.7
C-C,[CH2]C(=O)O + [CH2]CCl,86.6
C-C,[CH2]CC(=O)O + [CH2]Cl,89.5
C-C,O=[C]O + [CH2]CCCl,94.0
C-H,O=C(O)[CH]CCCl + [H],95.3
C-H,O=C(O)CC[CH]Cl + [H],98.0
C-H,O=C(O)C[CH]CCl + [H],99.5
C-O,O=[C]CCCCl + [OH],109.9
O-H,[O]C(=O)CCCCl + [H],110.4

## O=C(O)CCCc1ccccc1

bond,radicals formed,enthalpy of homolysis (kcal/mol)
C-C,[CH2]CC(=O)O + [CH2]c1ccccc1,78.1
C-C,[CH2]C(=O)O + [CH2]Cc1ccccc1,87.2
C-H,O=C(O)CC[CH]c1ccccc1 + [H],88.6
C-C,O=[C]O + [CH2]CCc1ccccc1,93.8
C-H,O=C(O)[CH]CCc1ccccc1 + [H],94.5
C-H,O=C(O)C[CH]Cc1ccccc1 + [H],99.7
C-C,[CH2]CCC(=O)O + [c]1ccccc1,103.4
O-H,[O]C(=O)CCCc1ccccc1 + [H],109.4
C-O,O=[C]CCCc1ccccc1 + [OH],109.5
C-H,O=C(O)CCCc1[c]cccc1 + [H],112.4
C-H,O=C(O)CCCc1c[c]ccc1 + [H],112.5
C-H,O=C(O)CCCc1cc[c]cc1 + [H],112.9

## O=C(O)CCCl

bond,radicals formed,enthalpy of homolysis (kcal/mol)
C-Cl,[CH2]CC(=O)O + [Cl],84.0
C-C,[CH2]C(=O)O + [CH2]Cl,84.4
C-C,O=[C]O + [CH2]CCl,91.9
C-H,O=C(O)[CH]CCl + [H],95.3
C-H,O=C(O)C[CH]Cl + [H],98.1
C-O,O=[C]CCCl + [OH],109.7
O-H,[O]C(=O)CCCl + [H],110.8

## O=C(O)CCF

bond,radicals formed,enthalpy of homolysis (kcal/mol)
C-C,[CH2]C(=O)O + [CH2]F,87.6
C-C,O=[C]O + [CH2]CF,92.9
C-H,O=C(O)[CH]CF + [H],95.8
C-H,O=C(O)C[CH]F + [H],100.3
C-O,O=[C]CCF + [OH],109.9
O-H,[O]C(=O)CCF + [H],110.5
C-F,[CH2]CC(=O)O + [F],112.1

## O=C(O)CCN[N+](=O)[O-]

bond,radicals formed,enthalpy of homolysis (kcal/mol)
N-N,[NH]CCC(=O)O + O=[N+][O-],51.2
C-C,[CH2]C(=O)O + [CH2]N[N+](=O)[O-],81.4
C-N,[CH2]CC(=O)O + [NH][N+](=O)[O-],91.8
C-H,O=C(O)C[CH]N[N+](=O)[O-] + [H],93.9
C-C,O=[C]O + [CH2]CN[N+](=O)[O-],94.5
C-H,O=C(O)[CH]CN[N+](=O)[O-] + [H],95.7
N-H,O=C(O)CC[N][N+](=O)[O-] + [H],102.0
C-O,O=[C]CCN[N+](=O)[O-] + [OH],109.7
O-H,[O]C(=O)CCN[N+](=O)[O-] + [H],110.9

## O=C(O)CCOC(F)(F)F

bond,radicals formed,enthalpy of homolysis (kcal/mol)
C-C,[CH2]C(=O)O + [CH2]OC(F)(F)F,86.7
C-C,O=[C]O + [CH2]COC(F)(F)F,93.1
C-H,O=C(O)[CH]COC(F)(F)F + [H],96.2
C-O,[CH2]CC(=O)O + [O]C(F)(F)F,98.3
C-H,O=C(O)C[CH]OC(F)(F)F + [H],99.6
C-O,[O]CCC(=O)O + F[C](F)F,104.9
C-O,O=[C]CCOC(F)(F)F + [OH],110.3
O-H,[O]C(=O)CCOC(F)(F)F + [H],110.9
C-F,O=C(O)CCO[C](F)F + [F],128.2